# Computed geometry (isolated molecules, Å, at the energy minimum)

31
C11H14N2O2S2
C -0.895 0.674 1.238
O 3.013 -2.243 -0.898
H 0.091 -1.905 1.791
H -3.419 -0.725 1.782
N -0.419 0.064 2.514
H -1.232 -0.817 -3.999
C -0.574 -0.558 -3.185
H -1.343 1.358 -2.517
H 0.591 0.132 2.576
H 0.318 2.469 1.272
C -2.882 -0.199 0.994
C 1.182 -0.562 -1.491
C 3.733 0.267 -0.904
C -1.445 -0.714 0.761
H 3.286 1.245 -0.739
H -1.225 -1.181 -0.193
C -0.623 0.563 -2.403
S 2.540 -0.957 -0.479
H 4.022 0.128 -1.941
N 0.623 1.617 -0.519
C 0.069 1.623 0.629
H -2.595 1.966 0.646
H -3.497 -0.190 0.097
S 0.692 -1.616 -2.754
H 4.581 0.111 -0.239
C 0.387 0.559 -1.405
O 2.176 -0.739 0.893
H -1.450 -1.837 2.691
C -2.345 1.203 1.383
C -0.785 -1.300 2.015
H -2.575 1.563 2.383

Structure: CS(=O)(=O)c1sccc1/N=C\[C@@]12CC[C@@H]1CN2